**Computed enthalpies of homolysis (gas phase, 298.15 K, some bonds left out, machine-learned potential, ±1.9 kJ/mol)**

**NC1C=CC=C1**

bond: radicals formed | enthalpy of homolysis (kJ/mol)
C-N: [NH2] (amino radical) + [CH]1C=CC=C1 | 275
N-H: [NH]C1C=CC=C1 + [H] (hydrogen atom) | 417
C-H: N[C]1C=CC=C1 + [H] (hydrogen atom) | 276
C-H: NC1[C]=CC=C1 + [H] (hydrogen atom) | 485
C-H: NC1C=[C]C=C1 + [H] (hydrogen atom) | 479

**C#CCC(C#C)N=O**

C-C: C#C[CH2] + C#C[CH]N=O | 193
C-C: C#CC[CH]N=O + [C]#C | 384
C-N: C#C[CH]CC#C + [N]=O | 112
C-H: [C]#CCC(C#C)N=O + [H] (hydrogen atom) | 560
C-H: C#C[CH]C(C#C)N=O + [H] (hydrogen atom) | 369
C-H: C#CC[C](C#C)N=O + [H] (hydrogen atom) | 283
C-H: [C]#CC(CC#C)N=O + [H] (hydrogen atom) | 560

**CCc1cnc(N)nc1**

C-C: [CH3] (methyl radical) + [CH2]c1cnc(N)nc1 | 325
C-C: [CH2]C (ethyl radical) + Nc1nc[c]cn1 | 439
C-N: CCc1cn[c]nc1 + [NH2] (amino radical) | 463
C-H: [CH2]Cc1cnc(N)nc1 + [H] (hydrogen atom) | 426
C-H: C[CH]c1cnc(N)nc1 + [H] (hydrogen atom) | 367
C-H: CCc1[c]nc(N)nc1 + [H] (hydrogen atom) | 443
N-H: CCc1cnc([NH])nc1 + [H] (hydrogen atom) | 429

**c1ncc2conc2n1**

C-H: [c]1ncc2conc2n1 + [H] (hydrogen atom) | 457
C-H: [c]1ncnc2nocc12 + [H] (hydrogen atom) | 438
C-H: [c]1onc2ncncc12 + [H] (hydrogen atom) | 494

**Brc1cocc1Br**

C-Br: [Br] (bromine atom) + Brc1[c]coc1 | 364
C-H: Brc1[c]occ1Br + [H] (hydrogen atom) | 508

**CC(O)(O)C1CCC1**

C-C: [CH3] (methyl radical) + O[C](O)C1CCC1 | 374
C-O: C[C](O)C1CCC1 + [OH] (hydroxyl radical) | 420
C-C: C[C](O)O + [CH]1CCC1 | 376
C-H: [CH2]C(O)(O)C1CCC1 + [H] (hydrogen atom) | 432
O-H: CC([O])(O)C1CCC1 + [H] (hydrogen atom) | 444
C-H: CC(O)(O)[C]1CCC1 + [H] (hydrogen atom) | 420
C-H: CC(O)(O)C1[CH]CC1 + [H] (hydrogen atom) | 420
C-H: CC(O)(O)C1C[CH]C1 + [H] (hydrogen atom) | 419

**C#CCCPC#C**

C-C: [C]#C + C#CPC[CH2] | 517
C-C: C#C[CH2] + C#CP[CH2] | 317
C-P: C#CC[CH2] + C#C[PH] | 289
C-P: C#CCC[PH] + [C]#C | 463
C-H: [C]#CCCPC#C + [H] (hydrogen atom) | 558
C-H: C#C[CH]CPC#C + [H] (hydrogen atom) | 368
C-H: C#CC[CH]PC#C + [H] (hydrogen atom) | 413
P-H: C#CCC[P]C#C + [H] (hydrogen atom) | 323
C-H: [C]#CPCCC#C + [H] (hydrogen atom) | 532

**CN(C=O)CCCl**

C-N: [CH3] (methyl radical) + O=C[N]CCCl | 394
C-N: C[N]CCCl + [CH]=O (formyl radical) | 392
C-N: C[N]C=O + [CH2]CCl | 390
C-C: [CH2]N(C)C=O + [CH2]Cl | 342
C-Cl: [CH2]CN(C)C=O + [Cl] (chlorine atom) | 358
C-H: [CH2]N(C=O)CCCl + [H] (hydrogen atom) | 394
C-H: CN([C]=O)CCCl + [H] (hydrogen atom) | 397
C-H: CN([CH]CCl)C=O + [H] (hydrogen atom) | 384
C-H: CN(C=O)C[CH]Cl + [H] (hydrogen atom) | 413